# Reaction thermochemistry, computed (gas phase, 298.15 K, ±0.03 eV)

{"reaction": "acetic acid, CC(=O)O + O=C(OCO)C(O)F = CC(=O)OCOC(=O)C(O)F + water, O", "reaction_enthalpy_ev": 0.076}
{"reaction": "ethane, CC + O=COCOC(=O)C(O)F = CC(=O)OCOC(=O)C(O)F + methane, C", "reaction_enthalpy_ev": -0.466}
{"reaction": "CC(=O)OCO + O=C(O)C(O)O = CC(=O)OCOC(=O)C(O)O + water, O", "reaction_enthalpy_ev": 0.035}
{"reaction": "O=C(CCl)OCOC(=O)C(O)O + hydrogen chloride, Cl = CC(=O)OCOC(=O)C(O)O + chlorine, ClCl", "reaction_enthalpy_ev": 0.920}
{"reaction": "acetic acid, CC(=O)O + CC(=O)OCOC(=O)C(O)O = CC(=O)OCOC(=O)C(O)OC(C)=O + water, O", "reaction_enthalpy_ev": -0.052}
{"reaction": "CC(=O)OC(O)C(=O)OCOC(=O)CCl + hydrogen chloride, Cl = CC(=O)OCOC(=O)C(O)OC(C)=O + chlorine, ClCl", "reaction_enthalpy_ev": 0.973}
{"reaction": "CC(=O)OC(Cl)OC(=O)C(O)S(C)(=O)=O + hydrogen chloride, Cl = CC(=O)OCOC(=O)C(O)S(C)(=O)=O + chlorine, ClCl", "reaction_enthalpy_ev": 1.146}
{"reaction": "CC(=O)OCOC=O + CC(O)S(C)(=O)=O = CC(=O)OCOC(=O)C(O)S(C)(=O)=O + methane, C", "reaction_enthalpy_ev": -0.111}
{"reaction": "CC(C)(C)C(O)C(=O)OC(Cl)C(N)=O + hydrogen chloride, Cl = CC(C)(C)C(O)C(=O)OCC(N)=O + chlorine, ClCl", "reaction_enthalpy_ev": 1.156}
{"reaction": "CC(C)(C)C(O)C(=O)O + NC(=O)CO = CC(C)(C)C(O)C(=O)OCC(N)=O + water, O", "reaction_enthalpy_ev": -0.095}
{"reaction": "C=COC(=O)C(O)C(C)(C)C + water, O = CC(C)(C)C(O)C(=O)OCCO", "reaction_enthalpy_ev": -0.415}
{"reaction": "CC(C)(C)C(=O)C(=O)OCCO + hydrogen, [H][H] = CC(C)(C)C(O)C(=O)OCCO", "reaction_enthalpy_ev": -0.968}
{"reaction": "CC(C)(C)C(O)C(=O)OCC(Cl)c1ccccc1 + hydrogen chloride, Cl = CC(C)(C)C(O)C(=O)OCCc1ccccc1 + chlorine, ClCl", "reaction_enthalpy_ev": 1.200}
{"reaction": "CC(C)(C)C(=O)C(=O)OCCc1ccccc1 + hydrogen, [H][H] = CC(C)(C)C(O)C(=O)OCCc1ccccc1", "reaction_enthalpy_ev": -0.983}
{"reaction": "CC(C)(C)C(=O)C(=O)OCN + hydrogen, [H][H] = CC(C)(C)C(O)C(=O)OCN", "reaction_enthalpy_ev": -0.966}
{"reaction": "neopentane, CC(C)(C)C + NCOC(=O)CO = CC(C)(C)C(O)C(=O)OCN + methane, C", "reaction_enthalpy_ev": -0.205}